Conformers of CN(C)CNc1cccc(O)c1, calculated (gas phase, atoms numbered as in the SMILES, hydrogens last, from a machine-learned potential, ±0.1 kcal/mol):

conformer	shape	ΔE (kcal/mol)
1	C1-N2-C4-N5 -174°; N2-C4-N5-C6 83°; C4-N5-C6-C7 155°; C9-C10-O11-H25 179°	0.00
2	C1-N2-C4-N5 -174°; N2-C4-N5-C6 84°; C4-N5-C6-C7 -24°; C9-C10-O11-H25 0°	0.26
3	C1-N2-C4-N5 -176°; N2-C4-N5-C6 62°; C4-N5-C6-C7 11°; C9-C10-O11-H25 0°	0.75
4	C1-N2-C4-N5 -71°; N2-C4-N5-C6 -176°; C4-N5-C6-C7 166°; C9-C10-O11-H25 0°	0.82
5	C1-N2-C4-N5 64°; N2-C4-N5-C6 -113°; C4-N5-C6-C7 -157°; C9-C10-O11-H25 0°	1.08